**Calculated geometry and vibrations (isolated molecules, Å, at the energy minimum)**

C=C(/C=C\c1ccncc1)C(C)(C)C, C13H17N

31
C=C(/C=C\c1ccncc1)C(C)(C)C
H 0.050 0.371 1.738
C -1.510 -1.320 0.183
C -3.228 -0.407 1.716
C -3.592 0.413 2.777
C 1.690 -0.078 -1.266
C 2.301 -0.812 -0.067
C 0.197 0.113 -1.031
H 1.810 -1.770 0.104
N -2.735 1.184 3.448
H 3.361 -0.998 -0.242
C 2.413 1.252 -1.448
C -1.458 1.137 3.052
H -2.052 -2.259 0.148
H 1.449 -0.440 -3.395
C -1.900 -0.433 1.291
H 2.290 1.896 -0.577
H -1.493 1.363 -0.963
H 1.489 -1.921 -2.431
H 2.975 -1.027 -2.722
C -0.997 0.360 2.000
C 1.906 -0.920 -2.530
C -0.593 -1.111 -0.775
H -0.767 1.755 3.612
H 2.050 1.787 -2.325
H -3.975 -1.013 1.221
H 3.478 1.068 -1.585
C -0.423 1.296 -1.108
H 2.209 -0.217 0.843
H 0.107 2.213 -1.311
H -4.623 0.450 3.106
H -0.430 -1.931 -1.465

Vibrational wavenumbers, cm⁻¹: 26, 34, 48, 107, 148, 195, 213, 246, 267, 273, 323, 331, 359, 371, 385, 392, 448, 463, 488, 540, 614, 662, 682, 716, 754, 778, 785, 814, 851, 883, 903, 934, 946, 954, 960, 970, 981, 996, 1002, 1008, 1049, 1051, 1090, 1106, 1183, 1210, 1235, 1242, 1244, 1254, 1284, 1319, 1360, 1398, 1400, 1425, 1437, 1445, 1458, 1488, 1491, 1496, 1510, 1514, 1528, 1530, 1595, 1643, 1671, 1682, 3027, 3031, 3035, 3103, 3106, 3109, 3112, 3113, 3118, 3142, 3157, 3162, 3170, 3174, 3191, 3216, 3248
Zero-point energy: 167.8 kcal/mol
Entropy at 298.15 K (vibrations below 60 cm^-1 counted as 60): 485.2 J/(mol K)
Rotational constants (GHz): 1.580, 0.363, 0.338

COC(=O)[C@H](N)S(C)(=O)=O, C4H9NO4S

19
COC(=O)[C@H](N)S(C)(=O)=O
O -1.529 0.401 -1.311
C 1.417 -2.552 -0.770
H 1.479 -2.104 -1.758
H -1.930 -0.098 2.105
O 0.480 -1.823 0.037
C 0.795 -0.549 0.231
C -0.267 0.197 1.008
H 0.194 3.091 0.152
H 0.231 0.900 1.675
H -0.630 3.081 -1.433
H 2.397 -2.541 -0.303
O -2.247 1.842 0.582
C -0.079 2.486 -0.708
N -1.167 -0.648 1.731
H 0.791 2.021 -1.160
O 1.789 -0.011 -0.191
H -1.550 -1.361 1.123
H 1.025 -3.560 -0.826
S -1.200 1.229 -0.186

Vibrational wavenumbers, cm⁻¹: 53, 60, 112, 154, 177, 189, 202, 228, 279, 291, 328, 343, 363, 477, 486, 565, 616, 716, 780, 810, 877, 891, 980, 986, 1043, 1131, 1174, 1186, 1219, 1236, 1249, 1323, 1353, 1370, 1420, 1456, 1465, 1483, 1498, 1505, 1661, 1787, 3065, 3072, 3095, 3159, 3169, 3188, 3191, 3508, 3600
Zero-point energy: 92.3 kcal/mol
Entropy at 298.15 K (vibrations below 60 cm^-1 counted as 60): 440.0 J/(mol K)
Rotational constants (GHz): 2.021, 0.857, 0.760

N#Cc1ccnc(OC=O)n1, C6H3N3O2

14
N#Cc1ccnc(OC=O)n1
H 2.327 -1.153 -1.324
O -2.326 -0.615 1.696
N 0.098 -0.486 -3.918
C -2.252 0.568 1.816
C 1.571 -0.632 -0.759
N -0.533 0.505 -0.688
H -2.957 1.212 2.342
H 2.550 -0.746 1.158
C -0.297 0.641 0.604
C 0.421 -0.142 -1.363
O -1.252 1.337 1.307
C 1.686 -0.406 0.605
N 0.749 0.236 1.304
C 0.215 -0.319 -2.780

Vibrational wavenumbers, cm⁻¹: 16, 100, 138, 144, 229, 237, 379, 461, 466, 483, 560, 599, 657, 738, 767, 854, 894, 949, 1008, 1011, 1034, 1115, 1147, 1215, 1261, 1312, 1387, 1422, 1474, 1599, 1621, 1812, 2294, 3116, 3199, 3236
Zero-point energy: 55.7 kcal/mol
Entropy at 298.15 K (vibrations below 60 cm^-1 counted as 60): 394.3 J/(mol K)
Rotational constants (GHz): 2.164, 0.797, 0.651